## Reaction enthalpies from bond strengths (computed, gas phase, 298.15 K, bond dissociation enthalpies in kJ/mol, ±2 kJ/mol)

FCC=NCF + O → OCC=NCF + F
Broken: C-F in FCC=NCF 414.7, O-H in O 496.4
Formed: C-O in OCC=NCF 355.3, F-H in F 570.3
ΔH = 911.1 - 925.6 = -14.5 kJ/mol

FCN=CCC(F)(F)F + [H][H] → C=NCF + CC(F)(F)F
Broken: C-C in FCN=CCC(F)(F)F 395.1, H-H in [H][H] 435.4
Formed: C-H in C=NCF 419.0, C-H in CC(F)(F)F 444.0
ΔH = 830.5 - 863.0 = -32.5 kJ/mol

N#CCC=NCCl + O → N#CCC=NCO + Cl
Broken: C-Cl in N#CCC=NCCl 296.4, O-H in O 496.4
Formed: C-O in N#CCC=NCO 359.8, Cl-H in Cl 431.1
ΔH = 792.8 - 790.9 = 1.9 kJ/mol

N#CCC=NC[N+](=O)[O-] + F → O=[N+]([O-])CN=CF + CC#N
Broken: C-C in N#CCC=NC[N+](=O)[O-] 345.6, F-H in F 570.3
Formed: C-F in O=[N+]([O-])CN=CF 499.5, C-H in CC#N 403.1
ΔH = 915.9 - 902.6 = 13.3 kJ/mol